# Geometry (calculated, isolated molecules, Å, at the energy minimum)

## C=CC[C@H](Cl)Cc1ccc(OC)cc1, C12H15ClO

Rotational constants (GHz): 1.242, 0.282, 0.247

29
C=CC[C@H](Cl)Cc1ccc(OC)cc1
C 2.0412 -1.0065 2.8906
C 2.4921 0.5458 0.9841
H 0.1635 1.6051 2.0762
C -2.7765 -1.9010 -3.3683
H -1.8566 -2.3249 0.4297
C -1.4498 0.0758 -1.9152
H -3.2815 -2.7950 -3.7179
H -0.5045 1.9652 -1.5882
H 2.0486 -1.2336 3.9469
H 2.0621 -0.2604 0.3855
H 1.8543 2.0376 -0.4188
C -0.7864 1.0222 -1.1353
H -1.6646 0.2972 -2.9491
H 2.7864 0.9322 3.1353
Cl 2.5325 3.2271 1.4668
H 1.7003 -1.7816 2.2161
O -2.4771 -2.1299 -2.0057
C -0.8852 -0.4304 0.7581
H 3.5299 0.6725 0.6695
C -1.8286 -1.1352 -1.3431
H -0.1448 2.8087 0.8319
C 1.7430 1.8297 0.6436
C -0.4899 0.7895 0.2028
C -1.5462 -1.3827 0.0008
H -3.4366 -1.0401 -3.4884
C 0.2628 1.8136 1.0106
C 2.4479 0.1774 2.4347
H -1.8675 -1.7448 -3.9518
H -0.6688 -0.6335 1.7986

## CN(C(=O)Oc1c(C(C)(C)C)ccc2ccccc12)c1ncn[nH]1, C18H20N4O2

Rotational constants (GHz): 0.348, 0.180, 0.135

44
CN(C(=O)Oc1c(C(C)(C)C)ccc2ccccc12)c1ncn[nH]1
C -2.0970 0.3076 -4.3747
C -0.5461 -0.0720 -2.0653
C 1.1233 -1.5742 1.8088
O -1.7323 0.1147 0.8083
H 0.2337 -2.2029 1.7848
C 3.0247 -0.6178 0.4747
H 3.6758 -0.7630 1.3384
N -3.4568 2.1160 3.7618
O 0.3089 0.7190 0.0263
H 1.8283 -3.8491 0.4936
C -0.6107 -1.0780 -3.0590
C -1.4046 -0.8629 -4.2122
C 0.1272 -2.2658 -2.8638
N -0.6148 1.9294 1.6479
C -1.2646 1.1343 -2.2604
H 2.6268 0.3936 0.5094
C 2.5651 -3.0463 0.4573
H -2.7011 0.4650 -5.2566
H 1.7606 -1.9120 2.6269
C -2.6785 3.1081 4.1360
H 1.4495 2.1810 1.9826
C 0.9003 -2.4379 -1.7471
N -1.5078 3.2285 3.4483
H -2.9555 3.7741 4.9333
H -2.5631 2.2409 -3.5275
C 0.5969 2.7497 1.6176
H 0.4237 3.6020 2.2633
C 0.2458 -0.3155 -0.9155
N -2.7359 1.5540 2.7571
H 3.1852 -3.1803 -0.4287
H 3.6291 -0.7178 -0.4274
H 0.0804 -3.0430 -3.6151
H -1.2117 1.9186 -1.5191
C 0.9927 -1.4567 -0.7228
H 0.8180 -0.5571 2.0400
C 1.9044 -1.6663 0.4903
H 3.2103 -3.1456 1.3298
H 0.7930 3.0785 0.6020
H -1.4517 -1.6412 -4.9623
H 1.4538 -3.3571 -1.6435
C -2.0201 1.3168 -3.3894
C -1.5898 2.2295 2.5922
C -0.7744 0.8509 0.8245
H -3.0410 0.7502 2.2354